Computed reaction enthalpies from bond strengths (gas phase, 298.15 K, bond dissociation enthalpies in kJ/mol, ±3 kJ/mol)

NC(=O)c1ccc2c(S)c[nH]c2c1 + chloromethane (CCl) → CNC(=O)c1ccc2c(S)c[nH]c2c1 + hydrogen chloride (Cl)
Broken: N-H in NC(=O)c1ccc2c(S)c[nH]c2c1 461.2, C-Cl in chloromethane (CCl) 349.7
Formed: N-C in CNC(=O)c1ccc2c(S)c[nH]c2c1 388.9, H-Cl in hydrogen chloride (Cl) 431.1
ΔH = 810.9 - 820.0 = -9.1 kJ/mol

CC(C)CC=Cc1cccc(C(=O)O)c1 + chloromethane (CCl) → methane (C) + CC(C)CC=Cc1ccc(Cl)c(C(=O)O)c1
Broken: H-C in CC(C)CC=Cc1cccc(C(=O)O)c1 477.7, C-Cl in chloromethane (CCl) 349.7
Formed: H-C in methane (C) 438.0, C-Cl in CC(C)CC=Cc1ccc(Cl)c(C(=O)O)c1 388.5
ΔH = 827.4 - 826.5 = 0.9 kJ/mol

C=COC(C=CC#N)c1ccc(F)cc1 + chloromethane (CCl) → CC=CC#N + C=COC(Cl)c1ccc(F)cc1
Broken: C-C in C=COC(C=CC#N)c1ccc(F)cc1 378.8, C-Cl in chloromethane (CCl) 349.7
Formed: C-C in CC=CC#N 442.6, C-Cl in C=COC(Cl)c1ccc(F)cc1 298.0
ΔH = 728.5 - 740.6 = -12.1 kJ/mol

C=Cc1ccc(C(C)C)s1 + bromine (BrBr) → CC(C)Br + C=Cc1ccc(Br)s1
Broken: C-C in C=Cc1ccc(C(C)C)s1 445.1, Br-Br in bromine (BrBr) 192.5
Formed: C-Br in CC(C)Br 297.8, C-Br in C=Cc1ccc(Br)s1 350.0
ΔH = 637.6 - 647.8 = -10.2 kJ/mol

CC(CCc1ccccc1)c1ccccc1 + chloromethane (CCl) → methane (C) + CC(c1ccccc1)C(Cl)Cc1ccccc1
Broken: H-C in CC(CCc1ccccc1)c1ccccc1 416.0, C-Cl in chloromethane (CCl) 349.7
Formed: H-C in methane (C) 438.0, C-Cl in CC(c1ccccc1)C(Cl)Cc1ccccc1 353.3
ΔH = 765.7 - 791.3 = -25.6 kJ/mol